# Electron affinities of radicals, computed (isolated molecules, 298.15 K, ±0.4 kcal/mol)

| radical | anion | electron affinity (kcal/mol) |
| --- | --- | --- |
| [O]N=CCC(F)F | [O-]N=CCC(F)F | 45.7 |
| [O]N=CCC1CC1 | [O-]N=CCC1CC1 | 35.3 |